Bond dissociation enthalpy by substituent (calculated, gas phase, 298.15 K, machine-learned potential, ±2 kJ/mol)

substituent	molecule	product	bond dissociation enthalpy (kJ/mol)
amino	Nc1ccc(O)[nH]1	Nc1c[c]c(O)[nH]1 + [H]	501
allyl	C=CCc1ccc(O)[nH]1	C=CCc1c[c]c(O)[nH]1 + [H]	502
acetyl	CC(=O)c1ccc(O)[nH]1	CC(=O)c1c[c]c(O)[nH]1 + [H]	502
H	Oc1ccc[nH]1	Oc1[c]cc[nH]1 + [H]	503
trifluoromethyl	Oc1ccc(C(F)(F)F)[nH]1	Oc1[c]cc(C(F)(F)F)[nH]1 + [H]	503
formyl	O=Cc1ccc(O)[nH]1	O=Cc1c[c]c(O)[nH]1 + [H]	503
methoxycarbonyl	COC(=O)c1ccc(O)[nH]1	COC(=O)c1c[c]c(O)[nH]1 + [H]	503
vinyl	C=Cc1ccc(O)[nH]1	C=Cc1c[c]c(O)[nH]1 + [H]	503
nitro	O=[N+]([O-])c1ccc(O)[nH]1	O=[N+]([O-])c1c[c]c(O)[nH]1 + [H]	505
difluoromethyl	Oc1ccc(C(F)F)[nH]1	Oc1[c]cc(C(F)F)[nH]1 + [H]	505

substituent	molecule	product	bond dissociation enthalpy (kJ/mol)
tert-butyl	CC(C)(C)c1cccc(CO)c1	CC(C)(C)c1c[c]cc(CO)c1 + [H]	470
ethyl	CCc1cccc(CO)c1	CCc1c[c]cc(CO)c1 + [H]	471
methyl	Cc1cccc(CO)c1	Cc1c[c]cc(CO)c1 + [H]	471
methylthio	CSc1cccc(CO)c1	CSc1c[c]cc(CO)c1 + [H]	471
dimethylphosphoryl	CP(C)(=O)c1cccc(CO)c1	CP(C)(=O)c1c[c]cc(CO)c1 + [H]	471
2-hydroxyethyl	OCCc1cccc(CO)c1	OCCc1c[c]cc(CO)c1 + [H]	471
mercapto	OCc1cccc(S)c1	OCc1c[c]cc(S)c1 + [H]	471
bromo	OCc1cccc(Br)c1	OCc1c[c]cc(Br)c1 + [H]	471
fluoro	OCc1cccc(F)c1	OCc1c[c]cc(F)c1 + [H]	472
methoxycarbonyl	COC(=O)c1cccc(CO)c1	COC(=O)c1c[c]cc(CO)c1 + [H]	472
phosphono	O=P(O)(O)c1cccc(CO)c1	O=P(O)(O)c1c[c]cc(CO)c1 + [H]	472
acetoxy	CC(=O)Oc1cccc(CO)c1	CC(=O)Oc1c[c]cc(CO)c1 + [H]	472
difluoromethyl	OCc1cccc(C(F)F)c1	OCc1c[c]cc(C(F)F)c1 + [H]	472
azidocarbonyl	[N-]=[N+]=NC(=O)c1cccc(CO)c1	[N-]=[N+]=NC(=O)c1c[c]cc(CO)c1 + [H]	473
trifluoromethyl	OCc1cccc(C(F)(F)F)c1	OCc1c[c]cc(C(F)(F)F)c1 + [H]	474
cyano	N#Cc1cccc(CO)c1	N#Cc1c[c]cc(CO)c1 + [H]	474
nitro	O=[N+]([O-])c1cccc(CO)c1	O=[N+]([O-])c1c[c]cc(CO)c1 + [H]	474

substituent	molecule	product	bond dissociation enthalpy (kJ/mol)
formyl	NCNC(=O)C(N)C=O	NCN[C]=O + N[CH]C=O	277
vinyl	C=CC(N)C(=O)NCN	C=C[CH]N + NCN[C]=O	282
carboxy	NCNC(=O)C(N)C(=O)O	NCN[C]=O + N[CH]C(=O)O	303
mercapto	NCNC(=O)C(N)S	NCN[C]=O + N[CH]S	331
methylsulfonyl	CS(=O)(=O)C(N)C(=O)NCN	CS(=O)(=O)[CH]N + NCN[C]=O	332
methylthio	CSC(N)C(=O)NCN	CS[CH]N + NCN[C]=O	334
fluoromethyl	NCNC(=O)C(N)CF	NCN[C]=O + N[CH]CF	340
aminomethyl	NCNC(=O)C(N)CN	NCN[C]=O + N[CH]CN	341
tert-butyl	CC(C)(C)C(N)C(=O)NCN	CC(C)(C)[CH]N + NCN[C]=O	342
cyclopropyl	NCNC(=O)C(N)C1CC1	NCN[C]=O + N[CH]C1CC1	344
chloro	NCNC(=O)C(N)Cl	NCN[C]=O + N[CH]Cl	346
ethyl	CCC(N)C(=O)NCN	CC[CH]N + NCN[C]=O	347
dimethylamino	CN(C)C(N)C(=O)NCN	CN(C)[CH]N + NCN[C]=O	349
amino	NCNC(=O)C(N)N	NCN[C]=O + N[CH]N	349
bromo	NCNC(=O)C(N)Br	NCN[C]=O + N[CH]Br	349
methoxy	COC(N)C(=O)NCN	CO[CH]N + NCN[C]=O	350
benzyl	NCNC(=O)C(N)Cc1ccccc1	NCN[C]=O + N[CH]Cc1ccccc1	351
hydroxymethyl	NCNC(=O)C(N)CO	NCN[C]=O + N[CH]CO	355
acetamido	CC(=O)NC(N)C(=O)NCN	CC(=O)N[CH]N + NCN[C]=O	362
hydroxy	NCNC(=O)C(N)O	NCN[C]=O + N[CH]O	366